**Calculated enthalpies of isomers of C14H12F3NO (isolated molecules, 298.15 K, machine-learned potential, ±3 kJ/mol)**

isomer: enthalpy above the lowest of these (kJ/mol)
- FC(F)(F)Oc1ccccc1CNc1ccccc1: 0
- FC(F)(F)[C@@H]1C[C@H]1OCc1cccc2ncccc12: 85